**Calculated conformers (isolated molecules, atoms numbered as in the SMILES, hydrogens last, ±0.1 kcal/mol)**

**CS(=O)(=O)CC[SiH3]**

conformer: shape, energy above the lowest (kcal/mol)
- 1: C1-S2-C5-C6 180°; S2-C5-C6-Si7 -180°, 0.00
- 2: C1-S2-C5-C6 -67°; S2-C5-C6-Si7 -173°, 0.36
- 3: C1-S2-C5-C6 -59°; S2-C5-C6-Si7 -53°, 0.96
- 4: C1-S2-C5-C6 -178°; S2-C5-C6-Si7 -63°, 0.97
- 5: C1-S2-C5-C6 69°; S2-C5-C6-Si7 -100°, 2.66

**N#CC[C@@H](O)F**

- 1: C2-C3-C4-O5 70°; C3-C4-O5-H10 -168°, 0.00
- 2: C2-C3-C4-O5 177°; C3-C4-O5-H10 -174°, 0.18
- 3: C2-C3-C4-O5 -58°; C3-C4-O5-H10 -176°, 1.19

**C=C(C)BC[C@@H]1CO1**

- 1: C1-C2-B4-C5 178°; C2-B4-C5-C6 165°; B4-C5-C6-C7 -99°, 0.00
- 2: C1-C2-B4-C5 -176°; C2-B4-C5-C6 -160°; B4-C5-C6-C7 149°, 0.32
- 3: C1-C2-B4-C5 1°; C2-B4-C5-C6 151°; B4-C5-C6-C7 -98°, 1.47
- 4: C1-C2-B4-C5 176°; C2-B4-C5-C6 -90°; B4-C5-C6-C7 -90°, 1.60

**Cl/C=C/CBr**

- 1: C2-C3-C4-Br5 115°, 0.00
- 2: C2-C3-C4-Br5 -1°, 1.17

**COC/C=C/C=C/Cl**

- 1: C1-O2-C3-C4 -180°; O2-C3-C4-C5 0°; C4-C5-C6-C7 -180°, 0.00
- 2: C1-O2-C3-C4 -70°; O2-C3-C4-C5 123°; C4-C5-C6-C7 180°, 0.26
- 3: C1-O2-C3-C4 177°; O2-C3-C4-C5 125°; C4-C5-C6-C7 180°, 0.52
- 4: C1-O2-C3-C4 75°; O2-C3-C4-C5 119°; C4-C5-C6-C7 -179°, 1.71
- 5: C1-O2-C3-C4 -179°; O2-C3-C4-C5 2°; C4-C5-C6-C7 38°, 2.99

**COC/C=C/C=C\Cl**

- 1: C1-O2-C3-C4 -70°; O2-C3-C4-C5 122°; C4-C5-C6-C7 180°, 0.00
- 2: C1-O2-C3-C4 178°; O2-C3-C4-C5 127°; C4-C5-C6-C7 -180°, 0.28
- 3: C1-O2-C3-C4 82°; O2-C3-C4-C5 9°; C4-C5-C6-C7 178°, 0.60
- 4: C1-O2-C3-C4 -77°; O2-C3-C4-C5 -122°; C4-C5-C6-C7 178°, 1.59
- 5: C1-O2-C3-C4 -178°; O2-C3-C4-C5 1°; C4-C5-C6-C7 16°, 3.43